**Electron affinities of radicals (computed, gas phase, 298.15 K, ±2 kJ/mol)**

| radical | anion | electron affinity (kJ/mol) |
| --- | --- | --- |
| C1CCC2CSCC2[N]C1 | C1CCC2CSCC2[N-]C1 | 112.6 |